## Calculated electron affinities of radicals (isolated molecules, 298.15 K, ±0.5 kcal/mol)

radical: anion | electron affinity (kcal/mol)
O=C(OC1=NN=C[N]1)N1CCCSC1: O=C(Oc1nnc[n-]1)N1CCCSC1 | 79.8
[O]CCC#CCCO: [O-]CCC#CCCO | 62.6